# Enthalpies of isomers, calculated (gas phase, 298.15 K)

## C5H8F2N2 (±1.7 kJ/mol)

| isomer | relative enthalpy (kJ/mol) |
| --- | --- |
| N#CC[C@H](CN)C(F)F | 0 |
| N#C[C@H](CN)CC(F)F | 2 |
| NC/C=C/C=N/C(F)F | 77 |

## C11H13N7O3 (±4 kJ/mol)

| isomer | relative enthalpy (kJ/mol) |
| --- | --- |
| Nc1nccc(C(=O)N[C@H](CO)c2cn[nH]c2/C=N\O)n1 | 0 |
| CC(=O)N[C@H](NCc1noc(/C=N/O)n1)c1ccncn1 | 134 |
| CC(=O)Nc1c(N(C)C)ncc(/N=N/c2cnno2)c1O | 178 |
| NNc1nc(C=O)cn1CCc1cncc(C[N+](=O)[O-])n1 | 272 |

## C9H9FO2 (±2 kJ/mol)

| isomer | relative enthalpy (kJ/mol) |
| --- | --- |
| CCc1cc(C(=O)O)ccc1F | 0 |
| O/C=C(\O)Cc1ccc(F)cc1 | 135 |
| O/C(=C\F)COc1ccccc1 | 193 |
| C=C(CO/C=C\F)c1ccco1 | 315 |
| Fc1ccc(C2COOC2)cc1 | 361 |
| OOC/C=C/c1ccc(F)cc1 | 395 |